## Bond dissociation enthalpy by substituent, computed (isolated molecules, 298.15 K, machine-learned potential, ±0.5 kcal/mol)

| substituent | molecule | product | bond dissociation enthalpy (kcal/mol) |
| --- | --- | --- | --- |
| carbamoyl | CC(=O)Oc1ccc2c(C(N)=O)c[nH]c2c1 | CC(=O)Oc1[c]cc2c(C(N)=O)c[nH]c2c1 + [H] | 114.4 |
| ethynyl | C#Cc1c[nH]c2cc(OC(C)=O)ccc12 | C#Cc1c[nH]c2cc(OC(C)=O)[c]cc12 + [H] | 114.7 |
| cyclopropyl | CC(=O)Oc1ccc2c(C3CC3)c[nH]c2c1 | CC(=O)Oc1[c]cc2c(C3CC3)c[nH]c2c1 + [H] | 114.8 |
| dimethylamino | CC(=O)Oc1ccc2c(N(C)C)c[nH]c2c1 | CC(=O)Oc1[c]cc2c(N(C)C)c[nH]c2c1 + [H] | 114.8 |
| methoxycarbonyl | COC(=O)c1c[nH]c2cc(OC(C)=O)ccc12 | COC(=O)c1c[nH]c2cc(OC(C)=O)[c]cc12 + [H] | 114.9 |
| ethyl | CCc1c[nH]c2cc(OC(C)=O)ccc12 | CCc1c[nH]c2cc(OC(C)=O)[c]cc12 + [H] | 114.9 |
| vinyl | C=Cc1c[nH]c2cc(OC(C)=O)ccc12 | C=Cc1c[nH]c2cc(OC(C)=O)[c]cc12 + [H] | 114.9 |
| fluoro | CC(=O)Oc1ccc2c(F)c[nH]c2c1 | CC(=O)Oc1[c]cc2c(F)c[nH]c2c1 + [H] | 114.9 |
| hydroxymethyl | CC(=O)Oc1ccc2c(CO)c[nH]c2c1 | CC(=O)Oc1[c]cc2c(CO)c[nH]c2c1 + [H] | 114.9 |
| acetoxy | CC(=O)Oc1ccc2c(OC(C)=O)c[nH]c2c1 | CC(=O)Oc1[c]cc2c(OC(C)=O)c[nH]c2c1 + [H] | 115.1 |
| methylsulfonyl | CC(=O)Oc1ccc2c(S(C)(=O)=O)c[nH]c2c1 | CC(=O)Oc1[c]cc2c(S(C)(=O)=O)c[nH]c2c1 + [H] | 115.2 |
| cyano | CC(=O)Oc1ccc2c(C#N)c[nH]c2c1 | CC(=O)Oc1[c]cc2c(C#N)c[nH]c2c1 + [H] | 115.3 |

| substituent | molecule | product | bond dissociation enthalpy (kcal/mol) |
| --- | --- | --- | --- |
| aminomethyl | NCCC(=O)Nc1cccc(Cl)c1 | NCCC(=O)Nc1[c]c(Cl)ccc1 + [H] | 114.8 |
| H | CC(=O)Nc1cccc(Cl)c1 | CC(=O)Nc1[c]c(Cl)ccc1 + [H] | 114.8 |
| ethyl | CCCC(=O)Nc1cccc(Cl)c1 | CCCC(=O)Nc1[c]c(Cl)ccc1 + [H] | 114.8 |
| acetamido | CC(=O)NCC(=O)Nc1cccc(Cl)c1 | CC(=O)NCC(=O)Nc1[c]c(Cl)ccc1 + [H] | 114.8 |
| trifluoromethyl | O=C(CC(F)(F)F)Nc1cccc(Cl)c1 | O=C(CC(F)(F)F)Nc1[c]c(Cl)ccc1 + [H] | 114.9 |
| vinyl | C=CCC(=O)Nc1cccc(Cl)c1 | C=CCC(=O)Nc1[c]c(Cl)ccc1 + [H] | 114.9 |
| chloro | O=C(CCl)Nc1cccc(Cl)c1 | O=C(CCl)Nc1[c]c(Cl)ccc1 + [H] | 115.0 |
| amino | NCC(=O)Nc1cccc(Cl)c1 | NCC(=O)Nc1[c]c(Cl)ccc1 + [H] | 115.0 |
| phenyl | O=C(Cc1ccccc1)Nc1cccc(Cl)c1 | O=C(Cc1ccccc1)Nc1[c]c(Cl)ccc1 + [H] | 115.1 |
| hydroxy | O=C(CO)Nc1cccc(Cl)c1 | O=C(CO)Nc1[c]c(Cl)ccc1 + [H] | 115.1 |
| fluoro | O=C(CF)Nc1cccc(Cl)c1 | O=C(CF)Nc1[c]c(Cl)ccc1 + [H] | 115.1 |
| benzyl | O=C(CCc1ccccc1)Nc1cccc(Cl)c1 | O=C(CCc1ccccc1)Nc1[c]c(Cl)ccc1 + [H] | 115.4 |

| substituent | molecule | product | bond dissociation enthalpy (kcal/mol) |
| --- | --- | --- | --- |
| cyclopropyl | CC(=O)Oc1ccc(C2CC2)s1 | CC(=O)Oc1[c]cc(C2CC2)s1 + [H] | 116.0 |
| aminomethyl | CC(=O)Oc1ccc(CN)s1 | CC(=O)Oc1[c]cc(CN)s1 + [H] | 116.0 |
| ethyl | CCc1ccc(OC(C)=O)s1 | CCc1c[c]c(OC(C)=O)s1 + [H] | 116.1 |
| methyl | CC(=O)Oc1ccc(C)s1 | CC(=O)Oc1[c]cc(C)s1 + [H] | 116.1 |
| benzyl | CC(=O)Oc1ccc(Cc2ccccc2)s1 | CC(=O)Oc1[c]cc(Cc2ccccc2)s1 + [H] | 116.1 |
| acetyl | CC(=O)Oc1ccc(C(C)=O)s1 | CC(=O)Oc1[c]cc(C(C)=O)s1 + [H] | 116.1 |
| H | 2-acetoxythiophene, CC(=O)Oc1cccs1 | CC(=O)Oc1[c]ccs1 + [H] | 116.2 |
| tert-butyl | CC(=O)Oc1ccc(C(C)(C)C)s1 | CC(=O)Oc1[c]cc(C(C)(C)C)s1 + [H] | 116.2 |
| vinyl | C=Cc1ccc(OC(C)=O)s1 | C=Cc1c[c]c(OC(C)=O)s1 + [H] | 116.3 |
| formyl | CC(=O)Oc1ccc(C=O)s1 | CC(=O)Oc1[c]cc(C=O)s1 + [H] | 116.4 |
| methylsulfonyl | CC(=O)Oc1ccc(S(C)(=O)=O)s1 | CC(=O)Oc1[c]cc(S(C)(=O)=O)s1 + [H] | 116.6 |
| methoxycarbonyl | COC(=O)c1ccc(OC(C)=O)s1 | COC(=O)c1c[c]c(OC(C)=O)s1 + [H] | 117.4 |